Enthalpies of isomers (calculated, gas phase, 298.15 K)

C14H21NO5S (±0.9 kcal/mol):

isomer,ΔH relative to the lowest isomer listed (kcal/mol)
CCCOc1ccc(OC)c(S(=O)(=O)[C@H]2CCCCO2)n1,0.0
COc1ccc(S(=O)(=O)NCOC2CCCC2)cc1OC,0.5
Cc1cccc(S(C)(=O)=O)c1C[C@H](OC(C)(C)C)[N+](=O)[O-],25.6

C6H7NO2 (±0.19 kcal/mol):

isomer,ΔH relative to the lowest isomer listed (kcal/mol)
N#CC/C=C/C(=O)CO,0.0
N#CC/C=C\C(=O)CO,1.6

C5H6O4 (±0.4 kcal/mol):

isomer,ΔH relative to the lowest isomer listed (kcal/mol)
O=C1C[C@H](CO)C(=O)O1,0.0
O=CCC(=O)C=C(O)O,13.8
CCC(=O)C(=O)C(=O)O,16.4
O=C[C@H](/C=C\O)C(=O)O,20.4
O=CCC(=O)C(=O)CO,33.1
CC(=O)/C=C/C(=O)OO,74.9

C8H13NO2 (±0.2 kcal/mol):

isomer,ΔH relative to the lowest isomer listed (kcal/mol)
C=C(C)/C(CCC(=O)O)=N\C,0.0
C=C(C)/C(CCC(=O)O)=N/C,0.0

C7H13N3O3 (±0.2 kcal/mol):

isomer,ΔH relative to the lowest isomer listed (kcal/mol)
CC(=O)NCNC(=O)[C@H](N)[C@@H]1CO1,0.0
CC(=O)NCNC(=O)[C@H](N)[C@H]1CO1,0.2

C9H17BrO (±0.2 kcal/mol):

isomer,ΔH relative to the lowest isomer listed (kcal/mol)
CO[C@H]1CC[C@@]1(Br)C(C)(C)C,0.0
CO[C@H]1CC[C@]1(Br)C(C)(C)C,0.1